## Bond dissociation enthalpies of CS(=O)CC(=O)Br, calculated (isolated molecules, 298.15 K, some bonds left out, from a machine-learned potential, ±1.8 kJ/mol)

bond: radicals formed, bond dissociation enthalpy (kJ/mol)
- C-H: [CH2]S(=O)CC(=O)Br + hydrogen atom ([H]), 427
- C-H: CS(=O)[CH]C(=O)Br + hydrogen atom ([H]), 389
- C-Br: CS(=O)C[C]=O + bromine atom ([Br]), 283
- C-S: methyl radical ([CH3]) + O=[S]CC(=O)Br, 230
- C-S: C[S]=O + [CH2]C(=O)Br, 191